**Isomers (computed, gas phase, 298.15 K)**

C5H9NO4 (±0.5 kcal/mol):

{"isomer": "CCOC(=O)NCC(=O)O", "relative_enthalpy_kcal_per_mol": 0.0}
{"isomer": "CNC(=O)OCC(=O)OC", "relative_enthalpy_kcal_per_mol": 13.9}
{"isomer": "O=CCNC(=O)OCCO", "relative_enthalpy_kcal_per_mol": 25.5}
{"isomer": "COCNC(=O)OCC=O", "relative_enthalpy_kcal_per_mol": 34.7}

C9H8N4OS (±0.7 kcal/mol):

{"isomer": "O=C(Nc1ccccc1)Nc1ncsn1", "relative_enthalpy_kcal_per_mol": 0.0}
{"isomer": "O=C(Nc1ccncc1)Nc1ccns1", "relative_enthalpy_kcal_per_mol": 15.9}
{"isomer": "Cc1cc(C(=O)Nc2cscn2)cnn1", "relative_enthalpy_kcal_per_mol": 36.2}
{"isomer": "C=Cn1cnc(NC(=O)c2ccsc2)n1", "relative_enthalpy_kcal_per_mol": 38.0}
{"isomer": "O/N=C/c1ccccc1Nc1nncs1", "relative_enthalpy_kcal_per_mol": 70.4}

C12H13Br2ClN2O2 (±0.3 kcal/mol):

{"isomer": "CO[C@@H]1C[C@@H](Cl)[C@H](NC(C)=O)c2cc(Br)nc(Br)c21", "relative_enthalpy_kcal_per_mol": 0.0}
{"isomer": "CO[C@@H]1C[C@@H](Cl)[C@@H](NC(C)=O)c2cc(Br)nc(Br)c21", "relative_enthalpy_kcal_per_mol": 0.7}
{"isomer": "CO[C@@H]1C[C@H](Cl)[C@H](NC(C)=O)c2cc(Br)nc(Br)c21", "relative_enthalpy_kcal_per_mol": 1.7}
{"isomer": "CO[C@@H]1C[C@H](Cl)[C@@H](NC(C)=O)c2cc(Br)nc(Br)c21", "relative_enthalpy_kcal_per_mol": 2.3}

C5H8N2O5 (±0.2 kcal/mol):

{"isomer": "CO/C(CC(=O)O)=N/C[N+](=O)[O-]", "relative_enthalpy_kcal_per_mol": 0.0}
{"isomer": "CO/C(CC(=O)O)=N\\C[N+](=O)[O-]", "relative_enthalpy_kcal_per_mol": 3.1}

C15H23F2N5O (±0.3 kcal/mol):

{"isomer": "CN(c1nc2c([nH]1)CCCC2)[C@@H]1C[C@](C(N)=O)(C(F)F)CCN1", "relative_enthalpy_kcal_per_mol": 0.0}
{"isomer": "CN(c1nc2c([nH]1)CCCC2)[C@@H]1C[C@@](C(N)=O)(C(F)F)CCN1", "relative_enthalpy_kcal_per_mol": 4.8}

C6H12S (±0.17 kcal/mol):

{"isomer": "CC/C=C/CSC", "relative_enthalpy_kcal_per_mol": 0.0}
{"isomer": "CC/C=C\\CSC", "relative_enthalpy_kcal_per_mol": 1.2}